Computed effects of one substituent (isolated molecules, 298.15 K, machine-learned potential, ±0.02 eV)

**Bond dissociation enthalpy**

| substituent | molecule | product | bond dissociation enthalpy (eV) |
| --- | --- | --- | --- |
| amino | C#CCC(N)CN | C#CCC(N)[CH]N + [H] | 3.951 |
| acetamido | C#CCC(N)CNC(C)=O | C#CCC(N)[CH]NC(C)=O + [H] | 4.006 |
| hydroxy | C#CCC(N)CO | C#CCC(N)[CH]O + [H] | 4.078 |
| carboxy | C#CCC(N)CC(=O)O | C#CCC(N)[CH]C(=O)O + [H] | 4.182 |
| carbamoyl | C#CCC(N)CC(N)=O | C#CCC(N)[CH]C(N)=O + [H] | 4.183 |
| cyclopropyl | C#CCC(N)CC1CC1 | C#CCC(N)[CH]C1CC1 + [H] | 4.238 |
| methyl | C#CCC(N)CC | C#CCC(N)[CH]C + [H] | 4.314 |
| isopropyl | C#CCC(N)CC(C)C | C#CCC(N)[CH]C(C)C + [H] | 4.318 |

| substituent | molecule | product | bond dissociation enthalpy (eV) |
| --- | --- | --- | --- |
| 2-hydroxyethyl | COOCCCO | [CH3] + [O]OCCCO | 2.874 |
| cyclobutyl | COOCC1CCC1 | [CH3] + [O]OCC1CCC1 | 2.880 |
| amino | COOCN | [CH3] + NCO[O] | 2.883 |
| methoxymethyl | COCCOOC | COCCO[O] + [CH3] | 2.895 |
| trimethylsilyl | COOC[Si](C)(C)C | [CH3] + C[Si](C)(C)CO[O] | 2.901 |
| 4-fluorophenyl | COOCc1ccc(F)cc1 | [CH3] + [O]OCc1ccc(F)cc1 | 2.943 |
| methoxycarbonyl | COOCC(=O)OC | [CH3] + COC(=O)CO[O] | 3.044 |
| bromo | COOCBr | [CH3] + [O]OCBr | 3.121 |

**Deprotonation enthalpy**

| substituent | molecule | product | deprotonation enthalpy (eV) |
| --- | --- | --- | --- |
| cyano | CC(C)c1cc(C#N)[nH]n1 | CC(C)c1cc(C#N)[n-]n1 | 14.504 |
| methylsulfonyl | CC(C)c1cc(S(C)(=O)=O)[nH]n1 | CC(C)c1cc(S(C)(=O)=O)[n-]n1 | 14.508 |
| formyl | CC(C)c1cc(C=O)[nH]n1 | CC(C)c1cc(C=O)[n-]n1 | 14.723 |
| bromo | CC(C)c1cc(Br)[nH]n1 | CC(C)c1cc(Br)[n-]n1 | 14.861 |
| acetamido | CC(=O)Nc1cc(C(C)C)n[nH]1 | CC(=O)Nc1cc(C(C)C)n[n-]1 | 14.988 |
| ethynyl | C#Cc1cc(C(C)C)n[nH]1 | C#Cc1cc(C(C)C)n[n-]1 | 15.011 |
| mercapto | CC(C)c1cc(S)[nH]n1 | CC(C)c1cc(S)[n-]n1 | 15.034 |
| dimethylamino | CC(C)c1cc(N(C)C)[nH]n1 | CC(C)c1cc(N(C)C)[n-]n1 | 15.274 |